# Calculated enthalpies of isomers (isolated molecules, 298.15 K)

## C8H11BrOS2 (±0.2 kcal/mol)

isomer: enthalpy above the lowest of these (kcal/mol)
C#C[C@H]1C[C@H](OC)[C@](Br)(SC)S1: 0.0
C#C[C@H]1C[C@@H](OC)[C@@](Br)(SC)S1: 0.2
C#C[C@H]1C[C@H](OC)[C@@](Br)(SC)S1: 0.4
C#C[C@H]1C[C@@H](OC)[C@](Br)(SC)S1: 1.0

## C11H11NO3 (±0.7 kcal/mol)

O=C(O)/C=N/C(=O)CCc1ccccc1: 0.0
N#C[C@H](CCC(=O)O)Oc1ccccc1: 3.4
COc1cc2ccc(NC(C)=O)cc2o1: 6.0
C=Cc1c(CO)ccc2c(OC)onc12: 65.4
C=C[C@H](O/C=C/[N+](=O)[O-])c1ccccc1: 99.6

## C12H12FNO2 (±0.3 kcal/mol)

Cc1ccc([C@H]2C(=O)NC(=O)[C@@H]2CF)cc1: 0.0
Cc1ccc([C@H]2C(=O)NC(=O)[C@H]2CF)cc1: 1.6